## Computed isomers (isolated molecules, 298.15 K)

### C6H14N2S (±1.7 kJ/mol)

isomer	ΔH relative to the lowest isomer listed (kJ/mol)
CC(C)(C)NN[C@H]1CS1	50.8
CSC1(NN)CCCC1	0.0
NN[C@H]1CCCSCC1	15.8

### C10H11N (±2 kJ/mol)

isomer	ΔH relative to the lowest isomer listed (kJ/mol)
C#CCc1ccc(C(=C)C)[nH]1	206.7
C#Cc1ccncc1C(C)C	156.9
CCc1ccc(CC#N)cc1	1.2
C=C=CCc1ccc(N)cc1	140.8
C[C@H](CC#N)c1ccccc1	0.0
C#CCC1=CCC[C@H]1CC#N	215.6

### C6H10FNO (±0.8 kJ/mol)

isomer	ΔH relative to the lowest isomer listed (kJ/mol)
OCC/C=C/C=N\CF	16.4
OCC/C=C\C=N\CF	4.0
OCC/C=C/C=N/CF	0.0
OCC/C=C\C=N/CF	25.4

### C8H10ClN (±1.9 kJ/mol)

isomer	ΔH relative to the lowest isomer listed (kJ/mol)
C[C@H](N)c1ccc(Cl)cc1	0.0
N#CC/C=C(/CCl)C1CC1	169.1
C=C[C@H](Cl)C[C@@H](C#N)C=C	142.2

### C8H11NO3 (±0.9 kJ/mol)

isomer	ΔH relative to the lowest isomer listed (kJ/mol)
C#CC/C=N\OC(=O)CCCO	0.7
C#CC/C=N/OC(=O)CCCO	0.0

### C11H17N5O3S3 (±1.3 kJ/mol)

isomer	ΔH relative to the lowest isomer listed (kJ/mol)
CO[C@H]1CS[C@H]2NCC[C@@H]2[C@]1(/N=N/c1ncns1)S(C)(=O)=O	1.8
CO[C@H]1CS[C@H]2NCC[C@H]2[C@@]1(/N=N/c1ncns1)S(C)(=O)=O	0.0
CO[C@H]1CS[C@H]2NCC[C@@H]2[C@@]1(/N=N/c1ncns1)S(C)(=O)=O	1.3

### C9H10N2O3 (±3 kJ/mol)

isomer	ΔH relative to the lowest isomer listed (kJ/mol)
NC(=O)COC(=O)Cc1ccncc1	120.8
Cc1ccc(NC(=O)NC(=O)O)cc1	0.0
O=C(O)NC(=O)NCc1ccccc1	14.5
NC(=O)C/C(=N\O)Oc1ccccc1	299.9
COC(=O)c1ccncc1NC(C)=O	122.4
COC(=O)c1ccc(NC(C)=O)nc1	97.0

### C5H9FO2S (±1.7 kJ/mol)

isomer	ΔH relative to the lowest isomer listed (kJ/mol)
C[C@H](CS)OC(=O)CF	0.0
CS[C@H](O)C(=O)CCF	36.4
C[S@](=O)C[C@@H](F)[C@H]1CO1	208.9
CS(=O)(=O)[C@H]1C[C@@H]1CF	119.0
C=CS(=O)(=O)CCCF	116.0
OCCCC(=S)OCF	71.8